**Enthalpies of homolysis of CS(=O)CCCl, computed (gas phase, 298.15 K, machine-learned potential, ±1.8 kJ/mol)**

{"bond": "C-S", "radicals_formed": "[CH3] + O=[S]CCCl", "enthalpy_of_homolysis_kj_per_mol": 227.8}
{"bond": "C-S", "radicals_formed": "C[S]=O + [CH2]CCl", "enthalpy_of_homolysis_kj_per_mol": 221.0}
{"bond": "C-C", "radicals_formed": "[CH2]S(C)=O + [CH2]Cl", "enthalpy_of_homolysis_kj_per_mol": 366.8}
{"bond": "C-Cl", "radicals_formed": "[CH2]CS(C)=O + [Cl]", "enthalpy_of_homolysis_kj_per_mol": 344.0}
{"bond": "C-H", "radicals_formed": "[CH2]S(=O)CCCl + [H]", "enthalpy_of_homolysis_kj_per_mol": 424.3}
{"bond": "C-H", "radicals_formed": "CS(=O)[CH]CCl + [H]", "enthalpy_of_homolysis_kj_per_mol": 409.2}
{"bond": "C-H", "radicals_formed": "CS(=O)C[CH]Cl + [H]", "enthalpy_of_homolysis_kj_per_mol": 401.2}